# Geometry (calculated, gas phase, Å, at the energy minimum)

15
C6H7BrS
H 3.52 1.10 -0.85
C -2.22 0.90 1.93
H 1.90 -1.41 -2.22
C -1.21 0.57 1.12
C 1.11 -0.16 -0.72
H -0.32 1.18 1.21
H -0.30 -1.67 -1.32
H -2.10 -1.11 0.10
H 1.30 0.68 -0.07
C -0.17 -0.83 -0.65
S 3.66 0.13 -1.77
Br -3.87 0.00 1.98
C 2.07 -0.56 -1.56
C -1.20 -0.52 0.16
H -2.17 1.72 2.63
SMILES: S/C=C/C=C\C=C/Br

25
C10H14S
H -0.08 3.14 -1.73
C 0.57 -1.44 -0.04
H -0.79 2.23 1.10
C -2.30 2.59 -0.43
H 2.52 -6.06 -0.55
C 0.09 -0.16 0.41
H -1.84 4.59 0.33
H 1.13 -2.17 1.85
H 0.52 -1.65 -1.10
H -0.47 0.57 -1.48
H -3.13 2.43 0.27
C -0.33 3.38 -0.69
S 2.71 -6.15 0.77
H 0.51 3.88 -0.23
H -2.08 4.61 -1.43
H -2.56 2.15 -1.39
C 2.08 -4.58 1.18
H 1.52 -3.88 -0.72
C -0.41 0.78 -0.41
H 0.15 0.05 1.47
C 1.08 -2.38 0.79
C 1.57 -3.66 0.34
C -0.89 2.12 0.02
C -1.73 4.01 -0.59
H 2.14 -4.38 2.25
SMILES: S/C=C/C=C/C=C/C1CCC1